**Enthalpies of isomers (computed, gas phase, 298.15 K)**

C12H14O2 (±0.6 kcal/mol)

| isomer | ΔH relative to the lowest isomer listed (kcal/mol) |
| --- | --- |
| O[C@H]1C=CCC[C@@H]1Oc1ccccc1 | 0.0 |
| CC(=O)[C@H]1C=CCC[C@@H]1c1ccco1 | 5.0 |

C14H18FNS (±0.3 kcal/mol)

| isomer | ΔH relative to the lowest isomer listed (kcal/mol) |
| --- | --- |
| F[C@]12CCCC[C@@H]1[C@@H](Sc1ccccn1)CC2 | 0.0 |
| F[C@]12CCCC[C@H]1[C@@H](Sc1ccccn1)CC2 | 0.2 |
| F[C@]12CCCC[C@@H]1[C@H](Sc1ccccn1)CC2 | 1.7 |
| F[C@]12CCCC[C@H]1[C@H](Sc1ccccn1)CC2 | 2.8 |

C18H27N3O3 (±0.3 kcal/mol)

| isomer | ΔH relative to the lowest isomer listed (kcal/mol) |
| --- | --- |
| O=C(O[C@H]1C[C@H](NCc2cccnc2)CC[C@@H](CO)N1)C1CCC1 | 0.0 |
| O=C(O[C@H]1C[C@@H](NCc2cccnc2)CC[C@H](CO)N1)C1CCC1 | 0.7 |
| O=C(O[C@H]1C[C@H](NCc2cccnc2)CC[C@H](CO)N1)C1CCC1 | 2.0 |
| O=C(O[C@H]1C[C@@H](NCc2cccnc2)CC[C@@H](CO)N1)C1CCC1 | 2.6 |

C11H21NO3 (±0.2 kcal/mol)

| isomer | ΔH relative to the lowest isomer listed (kcal/mol) |
| --- | --- |
| C=C[C@]1(CC)O[C@](C)(O)C[C@H](N)[C@@H]1OC | 0.0 |
| C=C[C@]1(CC)O[C@](C)(O)C[C@@H](N)[C@@H]1OC | 0.7 |
| C=C[C@]1(CC)O[C@](C)(O)C[C@@H](N)[C@H]1OC | 1.9 |
| C=C[C@]1(CC)O[C@](C)(O)C[C@H](N)[C@H]1OC | 2.7 |

C4H10NP (±0.16 kcal/mol)

| isomer | ΔH relative to the lowest isomer listed (kcal/mol) |
| --- | --- |
| CN(C)/C=C/P | 0.0 |
| CN(C)/C=C\P | 2.7 |

C8H13NO (±0.2 kcal/mol)

| isomer | ΔH relative to the lowest isomer listed (kcal/mol) |
| --- | --- |
| N#C[C@@H]1CC[C@H](CO)CC1 | 0.0 |
| N#C[C@@H]1CC[C@@H](CO)CC1 | 0.2 |

C15H15NO (±0.3 kcal/mol)

| isomer | ΔH relative to the lowest isomer listed (kcal/mol) |
| --- | --- |
| C=CC[C@H](C=C)O/C=C\c1ccc(C#N)cc1 | 0.0 |
| C=CC[C@H](C=C)O/C=C/c1ccc(C#N)cc1 | 1.2 |

C8H11OP (±0.2 kcal/mol)

| isomer | ΔH relative to the lowest isomer listed (kcal/mol) |
| --- | --- |
| CP(C)/C=C/c1ccco1 | 0.0 |
| CP(C)/C=C\c1ccco1 | 2.2 |